Calculated positions (Å), relaxed molecules. Atoms in no particular order

atom x y z
C1 0.725 -1.490 0.525
S2 1.550 -0.622 1.888
H3 -0.426 0.755 2.054
H4 1.156 -2.491 0.533
C5 -1.692 1.397 -0.894
H6 -1.689 -0.625 -0.413
H7 -1.960 -0.266 -2.109
C8 -1.367 0.009 -1.236
C9 0.629 0.924 1.848
N10 -1.922 2.496 -0.616
H11 0.448 0.328 -2.437
C12 0.982 -0.819 -0.781
H13 2.012 -0.842 -1.114
H14 -0.335 -1.584 0.757
H15 0.745 1.428 0.892
C16 0.101 -0.154 -1.531
H17 1.043 1.554 2.632

Bonds of each atom but hydrogen, with their lengths:
C1: S2 1.814, H4 1.090, C12 1.491, H14 1.089
S2: C1 1.814, C9 1.800
C5: C8 1.466, N10 1.157
C8: C5 1.466, H6 1.088, H7 1.091, C16 1.506
C9: S2 1.800, H3 1.088, H15 1.087, H17 1.088
N10: C5 1.157
C12: C1 1.491, H13 1.083, C16 1.334
C16: C8 1.506, H11 1.083, C12 1.334

Double bond: C12=C16
Triple bond: C5#N10

SMILES: CSC/C=C\CC#N

Atoms in the order of the SMILES: C9, S2, C1, C12, C16, C8, C5, N10

---

atom x y z
H1 2.051 -1.516 0.579
C2 -1.240 -0.888 0.243
C3 1.695 -2.455 0.161
H4 1.686 -3.237 0.920
O5 0.649 0.618 0.435
O6 -1.212 1.275 -0.651
S7 -0.663 3.596 0.640
H8 0.378 3.012 1.243
H9 0.410 2.444 -1.168
H10 -1.741 -1.167 -0.685
H11 -1.215 3.054 -1.584
H12 2.315 -2.763 -0.678
O13 -0.446 -1.926 0.731
O14 0.404 -2.292 -0.396
C15 -0.614 2.562 -0.828
C16 -0.460 0.393 0.034
H17 -1.997 -0.708 1.008

Bonds of each atom but hydrogen, with their lengths:
C2: H10 1.091, O13 1.395, C16 1.514, H17 1.091
C3: H1 1.088, H4 1.090, H12 1.088, O14 1.415
O5: C16 1.201
O6: C15 1.430, C16 1.346
S7: H8 1.337, C15 1.796
O13: C2 1.395, O14 1.458
O14: C3 1.415, O13 1.458
C15: O6 1.430, S7 1.796, H9 1.085, H11 1.084
C16: C2 1.514, O5 1.201, O6 1.346

Double bond: O5=C16

SMILES: COOCC(=O)OCS

Atoms in the order of the SMILES: C3, O14, O13, C2, C16, O5, O6, C15, S7

---

atom x y z
C1 2.418 -1.888 1.492
O2 -0.110 2.568 1.233
O3 -2.214 0.101 -3.036
N4 -0.524 0.610 -1.653
C5 0.829 -0.074 1.674
H6 -1.453 3.650 -0.230
H7 -0.132 1.170 -2.395
H8 1.725 -1.054 3.344
C9 1.490 -0.891 -0.499
H10 -3.418 -0.936 -1.066
C11 -0.463 2.139 0.164
C12 1.667 -1.011 2.266
C13 -1.796 0.119 -1.901
H14 2.893 -2.502 -0.510
O15 -1.269 2.817 -0.681
H16 -1.919 -1.060 -0.105
N17 -0.118 0.919 -0.370
C18 -2.544 -0.403 -0.709
C19 0.749 -0.010 0.284
H20 0.256 0.603 2.284
H21 1.408 -0.856 -1.574
H22 -2.862 0.428 -0.079
C23 2.321 -1.825 0.108
H24 3.065 -2.614 1.961

Bonds of each atom but hydrogen, with their lengths:
C1: C12 1.390, C23 1.389, H24 1.080
O2: C11 1.205
O3: C13 1.210
N4: H7 1.009, C13 1.386, N17 1.381
C5: C12 1.389, C19 1.394, H20 1.076
C9: C19 1.392, H21 1.079, C23 1.390
C11: O2 1.205, O15 1.350, N17 1.376
C12: C1 1.390, C5 1.389, H8 1.080
C13: O3 1.210, N4 1.386, C18 1.501
O15: H6 0.965, C11 1.350
N17: N4 1.381, C11 1.376, C19 1.429
C18: H10 1.084, C13 1.501, H16 1.090, H22 1.090
C19: C5 1.394, C9 1.392, N17 1.429
C23: C1 1.389, C9 1.390, H14 1.080

Double bonds: O2=C11, O3=C13
Aromatic bonds: C1:C12, C1:C23, C5:C12, C5:C19, C9:C19, C9:C23

SMILES: CC(=O)NN(C(=O)O)c1ccccc1

Atoms in the order of the SMILES: C18, C13, O3, N4, N17, C11, O2, O15, C19, C9, C23, C1, C12, C5

---

atom x y z
F1 0.174 -2.123 0.325
C2 -1.755 0.177 0.312
H3 -1.474 0.875 -2.051
H4 -0.187 2.054 -1.720
F5 1.278 -1.547 2.070
C6 0.594 0.674 0.577
H7 1.159 1.586 0.411
C8 1.323 -1.575 0.732
H9 0.341 0.574 1.630
F10 2.313 -2.364 0.365
O11 -2.789 0.070 -0.303
H12 0.228 0.372 -2.113
H13 -1.660 -0.096 1.373
N14 -0.585 0.666 -0.205
C15 -0.494 1.014 -1.610
O16 1.536 -0.359 0.206

Bonds of each atom but hydrogen, with their lengths:
F1: C8 1.336
C2: O11 1.208, H13 1.100, N14 1.369
F5: C8 1.339
C6: H7 1.086, H9 1.088, N14 1.415, O16 1.446
C8: F1 1.336, F5 1.339, F10 1.318, O16 1.342
F10: C8 1.318
O11: C2 1.208
N14: C2 1.369, C6 1.415, C15 1.450
C15: H3 1.084, H4 1.090, H12 1.089, N14 1.450
O16: C6 1.446, C8 1.342

Double bond: C2=O11

SMILES: CN(C=O)COC(F)(F)F

Atoms in the order of the SMILES: C15, N14, C2, O11, C6, O16, C8, F10, F1, F5

---

atom x y z
H1 2.590 -2.496 -3.073
C2 2.345 -1.865 -2.230
O3 -0.156 0.395 3.415
C4 0.119 0.050 2.084
C5 1.109 -1.813 -1.741
H6 0.730 -2.690 0.511
F7 0.969 2.316 3.336
F8 0.350 1.463 5.216
Cl9 -3.556 2.887 -2.441
H10 1.019 1.465 -1.764
C11 -0.998 2.108 -2.075
H12 -2.007 -1.207 -0.362
C13 -0.381 0.021 -1.016
H14 -0.725 3.039 -2.549
H15 1.584 -0.346 -0.279
H16 0.314 -2.406 -2.179
C17 0.167 -1.249 1.784
H18 -3.759 0.367 -1.159
C19 -2.337 1.784 -1.901
C20 0.770 1.171 3.999
N21 0.276 -1.792 0.513
C22 -1.728 -0.285 -0.852
H23 0.059 -1.968 2.585
F24 1.958 0.571 4.096
H25 0.174 0.874 1.392
H26 3.142 -1.271 -1.802
C27 -2.712 0.595 -1.292
C28 -0.027 1.220 -1.631
C29 0.712 -0.940 -0.584

Bonds of each atom but hydrogen, with their lengths:
C2: H1 1.081, C5 1.330, H26 1.082
O3: C4 1.402, C20 1.342
C4: O3 1.402, C17 1.334, H25 1.077
C5: C2 1.330, H16 1.084, C29 1.503
F7: C20 1.338
F8: C20 1.320
Cl9: C19 1.730
C11: H14 1.080, C19 1.389, C28 1.389
C13: C22 1.391, C28 1.393, C29 1.518
C17: C4 1.334, N21 1.386, H23 1.082
C19: Cl9 1.730, C11 1.389, C27 1.388
C20: O3 1.342, F7 1.338, F8 1.320, F24 1.334
N21: H6 1.006, C17 1.386, C29 1.456
C22: H12 1.081, C13 1.391, C27 1.391
F24: C20 1.334
C27: H18 1.080, C19 1.388, C22 1.391
C28: H10 1.083, C11 1.389, C13 1.393
C29: C5 1.503, C13 1.518, H15 1.098, N21 1.456

Double bonds: C2=C5, C4=C17
Aromatic bonds: C11:C19, C11:C28, C13:C22, C13:C28, C19:C27, C22:C27

SMILES: C=C[C@H](N/C=C/OC(F)(F)F)c1ccc(Cl)cc1

Atoms in the order of the SMILES: C2, C5, C29, N21, C17, C4, O3, C20, F24, F8, F7, C13, C28, C11, C19, Cl9, C27, C22

---

atom x y z
H1 2.724 -0.605 1.110
O2 -0.663 -2.038 -2.781
H3 2.149 1.714 1.718
C4 0.684 0.061 1.624
N5 -0.808 1.307 0.215
O6 1.439 0.836 -0.475
C7 -0.168 -0.961 -0.450
H8 -0.142 -0.292 2.226
H9 -0.926 -1.455 0.157
C10 -2.569 -0.545 -1.847
H11 -2.999 -1.465 -1.461
H12 2.123 -1.211 2.728
H13 0.686 -1.627 -0.567
H14 -0.900 1.727 -0.703
H15 1.532 1.166 3.351
H16 -2.716 0.281 -1.157
C17 0.290 0.356 0.197
H18 -2.974 -0.319 -2.831
O19 -0.297 0.416 -2.662
H20 -0.566 2.056 0.854
C21 1.695 0.936 2.310
C22 2.045 -0.480 1.939
S23 -0.840 -0.796 -2.090
H24 1.196 0.936 -1.404

Bonds of each atom but hydrogen, with their lengths:
O2: S23 1.432
C4: H8 1.081, C17 1.509, C21 1.503, C22 1.498
N5: H14 1.014, C17 1.453, H20 1.014
O6: C17 1.415, H24 0.965
C7: H9 1.090, H13 1.089, C17 1.537, S23 1.780
C10: H11 1.086, H16 1.086, H18 1.088, S23 1.764
C17: C4 1.509, N5 1.453, O6 1.415, C7 1.537
O19: S23 1.446
C21: H3 1.078, C4 1.503, H15 1.078, C22 1.505
C22: H1 1.079, C4 1.498, H12 1.078, C21 1.505
S23: O2 1.432, C7 1.780, C10 1.764, O19 1.446

Double bonds: O2=S23, O19=S23

SMILES: CS(=O)(=O)C[C@](N)(O)C1CC1

Atoms in the order of the SMILES: C10, S23, O2, O19, C7, C17, N5, O6, C4, C21, C22

---

atom x y z
H1 -2.541 0.212 -0.088
S2 -0.220 -1.510 -0.631
O3 2.379 -1.285 1.263
C4 -0.740 -0.568 0.834
N5 2.393 -1.654 0.097
H6 -1.230 -1.279 1.495
C7 1.464 -0.950 -0.845
C8 -1.694 0.563 0.500
O9 -1.942 2.550 -0.740
H10 0.155 -0.210 1.337
H11 1.783 -1.217 -1.847
C12 -1.036 1.691 -0.244
H13 -2.110 0.988 1.417
O14 0.151 1.849 -0.376
H15 1.547 0.113 -0.648
O16 3.086 -2.549 -0.354
H17 -1.446 3.257 -1.171

Bonds of each atom but hydrogen, with their lengths:
S2: C4 1.818, C7 1.788
O3: N5 1.223
C4: S2 1.818, H6 1.087, C8 1.517, H10 1.087
N5: O3 1.223, C7 1.499, O16 1.218
C7: S2 1.788, N5 1.499, H11 1.085, H15 1.084
C8: H1 1.089, C4 1.517, C12 1.503, H13 1.093
O9: C12 1.343, H17 0.965
C12: C8 1.503, O9 1.343, O14 1.205
O14: C12 1.205
O16: N5 1.218

Double bonds: O3=N5, C12=O14

SMILES: O=C(O)CCSC[N+](=O)[O-]

Atoms in the order of the SMILES: O14, C12, O9, C8, C4, S2, C7, N5, O3, O16

---

atom x y z
C1 -2.980 1.180 -0.826
C2 2.633 -0.390 0.530
O3 -0.845 0.957 -1.873
O4 2.906 -0.509 1.868
H5 3.281 -1.059 -0.033
N6 3.027 1.011 0.050
C7 -1.622 -0.998 -0.755
C8 1.195 -0.569 0.135
H9 -3.823 0.777 -1.388
O10 -1.999 -1.127 1.592
H11 0.969 -0.400 -0.911
O12 3.042 1.890 0.896
H13 0.503 -1.028 2.071
H14 -2.596 -1.480 -0.796
C15 0.255 -0.888 1.027
H16 2.695 0.340 2.280
H17 -0.913 -1.517 -1.395
C18 -1.182 -1.027 0.700
C19 -1.732 0.447 -1.228
O20 3.248 1.143 -1.136
H21 -2.874 2.240 -1.036
H22 -3.191 1.012 0.230

Bonds of each atom but hydrogen, with their lengths:
C1: H9 1.090, C19 1.502, H21 1.086, H22 1.090
C2: O4 1.371, H5 1.088, N6 1.532, C8 1.502
O3: C19 1.210
O4: C2 1.371, H16 0.967
N6: C2 1.532, O12 1.220, O20 1.214
C7: H14 1.088, H17 1.087, C18 1.520, C19 1.524
C8: C2 1.502, H11 1.083, C15 1.335
O10: C18 1.214
O12: N6 1.220
C15: C8 1.335, H13 1.082, C18 1.480
C18: C7 1.520, O10 1.214, C15 1.480
C19: C1 1.502, O3 1.210, C7 1.524
O20: N6 1.214

Double bonds: O3=C19, N6=O20, C8=C15, O10=C18

SMILES: CC(=O)CC(=O)/C=C/[C@H](O)[N+](=O)[O-]

Atoms in the order of the SMILES: C1, C19, O3, C7, C18, O10, C15, C8, C2, O4, N6, O20, O12